Geometry and vibrations (computed, isolated molecules, Å, at the energy minimum)

ClCC1=C[C@H](Cl)C1, C5H6Cl2

Frequencies (harmonic, cm-1): 54, 81, 154, 256, 358, 411, 462, 612, 711, 757, 852, 902, 934, 962, 1008, 1025, 1112, 1154, 1206, 1232, 1235, 1265, 1292, 1336, 1479, 1486, 1678, 3072, 3090, 3122, 3134, 3155, 3221
Zero-point energy: 256 kJ/mol
Entropy at 298.15 K (vibrations below 60 cm^-1 counted as 60): 364.5 J/(mol K)
Rotational constants (GHz): 7.162, 0.683, 0.661

13
ClCC1=C[C@H](Cl)C1
H -1.296 1.297 0.611
C 1.473 -0.110 1.203
Cl -1.226 0.188 -2.837
H 1.986 -1.065 1.244
C -0.126 -1.062 -0.602
Cl 0.844 0.228 2.849
H 2.186 0.681 0.986
C 0.365 -0.128 0.226
H 0.137 -2.083 -0.834
C -0.636 0.936 -0.177
C -1.235 -0.173 -1.090
H -0.225 1.774 -0.736
H -2.245 -0.483 -0.842

ClCC1=CCC1, C5H7Cl

Frequencies (harmonic, cm-1): 75, 130, 256, 321, 443, 667, 732, 778, 876, 890, 906, 943, 984, 1042, 1096, 1154, 1180, 1212, 1234, 1244, 1292, 1336, 1472, 1483, 1493, 1679, 3060, 3064, 3086, 3109, 3122, 3151, 3198
Zero-point energy: 279 kJ/mol
Entropy at 298.15 K (vibrations below 60 cm^-1 counted as 60): 334.2 J/(mol K)
Rotational constants (GHz): 7.761, 1.542, 1.421

13
ClCC1=CCC1
Cl -0.801 2.842 0.011
C -0.761 -0.980 0.074
C 0.360 -1.461 -0.821
H 0.162 1.682 1.799
C -0.206 0.223 0.282
H -1.548 1.250 1.580
H 1.084 0.566 -1.476
H 0.080 -1.665 -1.854
H 1.960 -0.070 -0.066
C 1.003 -0.055 -0.586
H 0.944 -2.296 -0.436
C -0.600 1.406 1.074
H -1.676 -1.443 0.419

Clc1ccc(C2=C[C@H](c3cccs3)C2)cc1, C14H11ClS

Frequencies (harmonic, cm-1): 26, 30, 37, 79, 102, 144, 190, 229, 277, 281, 344, 390, 412, 432, 460, 527, 531, 542, 598, 611, 640, 655, 708, 724, 750, 760, 830, 838, 839, 856, 867, 894, 913, 919, 965, 973, 982, 1004, 1033, 1060, 1067, 1098, 1109, 1118, 1121, 1183, 1194, 1204, 1220, 1232, 1265, 1299, 1314, 1323, 1340, 1401, 1434, 1477, 1484, 1527, 1578, 1611, 1638, 1668, 3050, 3060, 3108, 3184, 3186, 3194, 3206, 3212, 3214, 3222, 3254
Zero-point energy: 540 kJ/mol
Entropy at 298.15 K (vibrations below 60 cm^-1 counted as 60): 495.2 J/(mol K)
Rotational constants (GHz): 1.595, 0.149, 0.146

27
Clc1ccc(C2=C[C@H](c3cccs3)C2)cc1
Cl -0.441 -3.919 -4.952
C -0.247 -0.623 1.212
H 1.147 1.372 -0.292
C 1.293 0.461 0.288
H -1.408 -2.713 -0.370
H -2.317 4.478 2.003
C 0.728 -1.963 -3.505
C -0.217 -2.978 -3.517
H -1.719 -4.051 -2.428
H -1.049 -1.171 1.688
H 1.316 -1.764 -4.388
S -1.438 2.336 1.237
C -0.550 3.806 3.127
H 2.349 0.189 0.287
C -0.990 -3.255 -2.394
C -1.535 3.760 2.184
H 1.141 2.506 3.734
C 0.628 0.509 1.713
C 0.324 -0.666 -0.007
C 0.301 2.667 3.075
C 0.898 -1.214 -2.346
H 1.320 0.227 2.508
C -0.810 -2.501 -1.247
H 1.630 -0.418 -2.329
C 0.135 -1.470 -1.206
H -0.439 4.616 3.832
C -0.049 1.780 2.095

Clc1ccc([C@H]2C=C(Oc3ccccc3)C2)cc1, C16H13ClO

Frequencies (harmonic, cm-1): 16, 19, 26, 58, 81, 102, 190, 200, 232, 281, 320, 352, 383, 402, 416, 418, 468, 487, 508, 538, 606, 622, 636, 666, 702, 723, 731, 771, 800, 817, 839, 839, 845, 846, 917, 925, 962, 967, 984, 984, 1003, 1005, 1017, 1022, 1034, 1043, 1092, 1105, 1119, 1120, 1172, 1180, 1182, 1194, 1208, 1217, 1236, 1255, 1296, 1316, 1319, 1345, 1347, 1366, 1440, 1481, 1489, 1528, 1530, 1620, 1640, 1645, 1646, 1681, 3058, 3062, 3121, 3176, 3179, 3186, 3194, 3205, 3209, 3210, 3210, 3215, 3228
Zero-point energy: 639 kJ/mol
Entropy at 298.15 K (vibrations below 60 cm^-1 counted as 60): 519.8 J/(mol K)
Rotational constants (GHz): 1.004, 0.137, 0.129

31
Clc1ccc([C@H]2C=C(Oc3ccccc3)C2)cc1
C -3.212 -0.322 -2.163
C 0.812 -0.441 4.582
H -4.056 -0.676 -1.590
C 1.542 0.730 4.750
H 0.234 -0.842 5.402
Cl -4.966 -0.009 -4.194
C 0.523 0.244 -1.731
H -1.804 -0.548 -0.567
C -2.321 0.538 -4.237
C 1.144 -1.159 -1.370
H 1.535 1.241 5.702
C 2.288 1.238 3.691
H 2.118 -1.364 -1.813
C 1.564 -0.580 2.313
H 0.258 -2.012 3.203
C 1.162 -0.630 0.030
C -0.851 0.207 -2.335
C -3.388 0.073 -3.483
C 0.817 -1.101 3.357
C 0.632 0.571 -0.249
C 2.306 0.584 2.465
H 0.469 -1.995 -1.547
H 2.886 0.963 1.636
O 1.595 -1.292 1.123
H 1.189 0.831 -2.367
C -1.945 -0.250 -1.598
H -2.479 0.845 -5.261
C -1.059 0.601 -3.655
H 0.369 1.443 0.327
H 2.864 2.144 3.820
H -0.225 0.964 -4.241

Clc1ccc([C@H]2C=C(c3ccco3)C2)cc1, C14H11ClO

Frequencies (harmonic, cm-1): 21, 31, 48, 95, 115, 137, 199, 218, 262, 328, 376, 410, 416, 448, 466, 520, 542, 605, 634, 650, 693, 730, 752, 774, 821, 838, 844, 853, 881, 881, 898, 922, 950, 963, 976, 984, 1015, 1025, 1035, 1089, 1105, 1111, 1119, 1122, 1193, 1193, 1196, 1206, 1224, 1252, 1265, 1296, 1318, 1336, 1360, 1429, 1440, 1478, 1516, 1530, 1587, 1620, 1646, 1698, 3053, 3056, 3111, 3176, 3177, 3208, 3210, 3211, 3258, 3269, 3292
Zero-point energy: 549 kJ/mol
Entropy at 298.15 K (vibrations below 60 cm^-1 counted as 60): 485.8 J/(mol K)
Rotational constants (GHz): 1.592, 0.167, 0.160

27
Clc1ccc([C@H]2C=C(c3ccco3)C2)cc1
C 3.613 0.028 -2.400
C 2.652 0.392 -3.331
H -1.147 0.170 -2.150
H 2.950 0.676 -4.329
C 3.255 -0.344 -1.110
C 1.913 -0.345 -0.754
O -2.299 -1.423 2.432
C -0.901 1.093 -0.137
C -1.016 -0.997 -0.295
C -2.790 0.074 4.017
Cl 5.286 0.036 -2.851
H 4.019 -0.627 -0.401
H -3.142 -2.125 4.183
C -1.941 -0.191 1.966
C 0.924 0.023 -1.669
H -1.680 1.806 -0.409
C -2.222 0.761 2.901
H -2.041 1.816 2.798
C -1.356 -0.110 0.659
C -0.521 0.060 -1.263
H -1.069 -2.074 -0.363
C -2.810 -1.238 3.676
H 0.560 0.669 -3.680
H -0.042 1.624 0.272
C 1.313 0.386 -2.956
H 1.628 -0.638 0.249
H -3.133 0.496 4.945

Clc1ccc([C@H]2C=C(c3cccs3)C2)cc1, C14H11ClS

Frequencies (harmonic, cm-1): 23, 29, 33, 90, 107, 132, 195, 213, 250, 323, 361, 388, 410, 415, 436, 502, 526, 539, 586, 636, 662, 664, 710, 731, 760, 773, 838, 839, 844, 852, 861, 892, 916, 922, 960, 966, 984, 1014, 1027, 1035, 1070, 1101, 1109, 1120, 1122, 1192, 1195, 1206, 1224, 1242, 1264, 1296, 1318, 1322, 1361, 1381, 1440, 1470, 1478, 1530, 1550, 1620, 1646, 1670, 3052, 3057, 3110, 3175, 3178, 3193, 3209, 3211, 3211, 3228, 3256
Zero-point energy: 540 kJ/mol
Entropy at 298.15 K (vibrations below 60 cm^-1 counted as 60): 495.3 J/(mol K)
Rotational constants (GHz): 1.397, 0.147, 0.143

27
Clc1ccc([C@H]2C=C(c3cccs3)C2)cc1
C -0.169 -1.187 0.710
C 0.185 -0.055 -3.621
C 0.941 1.184 4.104
H 1.172 -1.933 -0.951
C 0.724 -1.014 -0.573
H 1.218 -0.668 5.141
H -2.354 -0.520 0.049
C -0.764 -0.173 -2.636
H 1.231 -0.259 -3.447
C -1.708 0.550 -4.805
H 0.588 2.891 2.858
H 0.226 0.512 -5.761
H -0.076 1.522 0.903
C 0.569 -0.958 3.105
C -0.356 0.360 -4.866
Cl 1.393 2.145 5.474
C -0.546 -0.567 -1.266
C 0.939 -0.198 4.210
H -2.370 0.863 -5.595
H 0.564 -2.038 3.184
C 0.582 1.813 2.918
C -1.308 -0.696 -0.163
S -2.328 0.225 -3.243
C 0.214 1.037 1.827
H -0.265 -2.233 1.007
C 0.204 -0.357 1.903
H 1.491 -0.246 -0.468